Computed bond dissociation enthalpies (isolated molecules, 298.15 K, ±2 kJ/mol)

N#Cc1ccnc([N+](=O)[O-])n1:

| bond | radicals formed | bond dissociation enthalpy (kJ/mol) |
| --- | --- | --- |
| C-C | [C]#N + O=[N+]([O-])c1n[c]ccn1 | 511 |
| C-H | N#Cc1[c]cnc([N+](=O)[O-])n1 + [H] (hydrogen atom) | 490 |
| C-H | N#Cc1c[c]nc([N+](=O)[O-])n1 + [H] (hydrogen atom) | 457 |
| C-N | N#Cc1ccn[c]n1 + O=[N+][O-] | 258 |

N#Cc1ccc(-c2cncs2)cc1:

| bond | radicals formed | bond dissociation enthalpy (kJ/mol) |
| --- | --- | --- |
| C-C | [C]#N + [c]1ccc(-c2cncs2)cc1 | 559 |
| C-C | N#Cc1cc[c]cc1 + [c]1cncs1 | 518 |
| C-H | N#Cc1[c]cc(-c2cncs2)cc1 + [H] (hydrogen atom) | 480 |
| C-H | N#Cc1c[c]c(-c2cncs2)cc1 + [H] (hydrogen atom) | 473 |
| C-H | N#Cc1ccc(-c2[c]ncs2)cc1 + [H] (hydrogen atom) | 475 |
| C-H | N#Cc1ccc(-c2cn[c]s2)cc1 + [H] (hydrogen atom) | 466 |

CN(C)c1cccs1 (2-dimethylaminothiophene):

| bond | radicals formed | bond dissociation enthalpy (kJ/mol) |
| --- | --- | --- |
| C-N | [CH3] (methyl radical) + C[N]c1cccs1 | 258 |
| C-N | C[N]C + [c]1cccs1 | 411 |
| C-H | [CH2]N(C)c1cccs1 + [H] (hydrogen atom) | 379 |
| C-H | CN(C)c1[c]ccs1 + [H] (hydrogen atom) | 483 |
| C-H | CN(C)c1c[c]cs1 + [H] (hydrogen atom) | 480 |
| C-H | CN(C)c1cc[c]s1 + [H] (hydrogen atom) | 492 |